Distorted molecules, calculated positions (bohr) and forces (hartree/bohr, ±0.00018). Atoms in the order of the SMILES, hydrogens last

C#CC/C=C\CO[C@H](C#CC)C=C:

Energy above the relaxed shape: 0.0176 hartree

{"atoms": ["C", "C", "C", "C", "C", "C", "O", "C", "C", "C", "C", "C", "C", "H", "H", "H", "H", "H", "H", "H", "H", "H", "H", "H", "H", "H", "H"],
 "positions": [[0.444, 6.352, 2.127], [1.848, 4.765, 1.618], [3.699, 2.879, 0.717], [3.67, 2.629, -2.228], [3.065, 0.526, -3.485], [2.404, -1.968, -2.461], [-0.297, -2.456, -2.825], [-1.805, -0.93, -1.267], [-1.593, -1.482, 1.467], [-1.198, -1.883, 3.665], [-0.835, -2.382, 6.318], [-4.591, -1.305, -2.052], [-5.323, -2.825, -3.929], [-0.916, 7.679, 2.864], [5.656, 3.454, 1.245], [3.288, 1.066, 1.629], [4.105, 4.35, -3.233], [3.045, 0.697, -5.572], [3.312, -3.492, -3.433], [2.845, -2.189, -0.407], [-1.46, 1.018, -1.593], [-1.219, -0.675, 7.459], [-2.15, -3.87, 7.025], [1.156, -3.089, 6.742], [-5.936, -0.305, -0.86], [-7.322, -3.064, -4.362], [-4.008, -3.83, -5.038]],
 "forces": [[-0.088, 0.0912, 0.0405], [0.0882, -0.089, -0.0397], [0.0088, 0.0016, -0.0168], [-0.0076, -0.0033, 0.0336], [0.0104, 0.0168, -0.0256], [-0.0254, -0.0086, 0.0263], [0.0202, 0.001, 0.0057], [-0.039, -0.0217, -0.0012], [0.0082, 0.0037, -0.0197], [-0.0006, -0.0022, 0.0039], [0.0116, -0.0149, 0.0291], [0.0116, -0.0066, 0.0029], [-0.0178, 0.0137, 0.0136], [0.0088, -0.0065, -0.0077], [-0.0149, -0.0026, 0.0007], [0.0022, 0.0039, -0.0033], [-0.0003, 0.001, -0.0017], [-0.0004, -0.0041, 0.0141], [0.0056, -0.006, -0.008], [-0.0029, 0.0038, -0.0149], [0.0115, 0.023, -0.0004], [0.0053, -0.0078, -0.0058], [0.0092, 0.0101, -0.0075], [-0.0256, 0.012, -0.0063], [0.0018, -0.0013, -0.004], [0.0055, 0.0018, 0.0016], [0.0135, -0.0091, -0.0094]]}

N[C@H]1C=CCC[C@H]1S:

Energy above the relaxed shape: 0.0097 hartree

{"atoms": ["N", "C", "C", "C", "C", "C", "C", "S", "H", "H", "H", "H", "H", "H", "H", "H", "H", "H", "H"],
 "positions": [[-0.687, 0.331, 3.989], [1.128, 0.56, 1.967], [1.94, -2.051, 1.343], [1.392, -3.175, -0.982], [-0.014, -1.877, -2.99], [-1.384, 0.504, -1.985], [0.336, 2.032, -0.396], [-0.869, 5.088, 0.293], [-2.27, -0.571, 3.429], [-1.232, 2.145, 4.62], [2.791, 1.585, 2.787], [2.904, -3.113, 2.775], [2.084, -5.061, -1.283], [-1.385, -3.155, -3.862], [1.303, -1.403, -4.529], [-2.097, 1.687, -3.586], [-3.053, -0.081, -0.957], [2.049, 2.452, -1.493], [-3.149, 4.437, 1.133]],
 "forces": [[-0.0141, 0.0365, 0.019], [0.0214, 0.0101, 0.0134], [-0.0124, -0.0267, -0.0626], [0.0197, 0.0195, 0.0647], [-0.0102, 0.0108, -0.0132], [-0.0091, -0.0068, -0.0399], [0.0126, -0.0023, 0.0059], [-0.0003, 0.0185, 0.0027], [-0.0018, -0.0024, -0.0025], [0.0081, -0.0287, -0.0092], [-0.0122, -0.0071, -0.005], [0.0034, -0.0025, 0.0043], [0.0001, -0.0055, -0.0028], [0.0001, 0.0005, 0.002], [-0.0031, 0.0035, 0.0025], [0.0061, -0.0111, 0.0107], [-0.0042, -0.0014, 0.0069], [-0.0015, -0.0014, 0.0024], [-0.0028, -0.0034, 0.0009]]}

CCC(=O)[C@H](O)C=O:

Energy above the relaxed shape: 0.1898 hartree

{"atoms": ["C", "C", "C", "O", "C", "O", "C", "O", "H", "H", "H", "H", "H", "H", "H", "H"],
 "positions": [[-2.52, 2.025, 3.135], [-0.065, 1.852, 1.61], [-0.53, -1.039, 0.352], [-2.276, -2.123, 0.265], [1.909, -1.885, -1.319], [3.756, -0.082, -1.381], [0.998, -1.786, -3.947], [2.026, -0.709, -5.549], [-2.486, 3.754, 4.377], [-2.864, 0.481, 4.805], [-4.449, 2.157, 2.037], [1.503, 1.683, 2.901], [-0.041, 2.795, 0.37], [2.384, -3.703, -0.942], [4.241, 0.439, -2.875], [-1.029, -3.228, -4.154]],
 "forces": [[-0.0462, 0.0131, 0.054], [-0.0645, -0.3098, 0.3052], [0.2467, 0.1575, -0.0078], [-0.2061, -0.1275, 0.0021], [-0.0339, 0.0792, -0.0249], [0.0052, -0.021, 0.1583], [-0.1054, -0.1011, 0.0289], [0.0221, 0.0353, -0.0607], [-0.0006, -0.0094, -0.0165], [0.0146, 0.0275, -0.05], [0.0441, -0.0062, 0.0156], [0.0085, 0.0082, -0.0075], [0.0201, 0.2449, -0.3022], [0.0218, -0.0566, 0.0191], [0.0232, 0.0251, -0.1079], [0.0506, 0.0411, -0.0058]]}